Bond lengths and angles of O=C(O)C/C=N\C(=O)Cc1ccc(F)cc1 (computed, isolated molecules, atoms numbered as in the SMILES, hydrogens last)

| bond | length (Å) |
| --- | --- |
| O1=C2 | 1.203 |
| C2-O3 | 1.343 |
| C2-C4 | 1.507 |
| C4-C5 | 1.501 |
| C5=N6 | 1.269 |
| N6-C7 | 1.402 |
| C7=O8 | 1.208 |
| C7-C9 | 1.518 |
| C9-C10 | 1.509 |
| C10:C11 | 1.396 |
| C11:C12 | 1.389 |
| C12:C13 | 1.384 |
| C13-F14 | 1.344 |
| C13:C15 | 1.382 |
| C15:C16 | 1.391 |
| C16:C10 | 1.394 |

| angle | value (degrees) |
| --- | --- |
| O1-C2-O3 | 123.3 |
| O1-C2-C4 | 125.6 |
| O3-C2-C4 | 111.1 |
| C2-C4-C5 | 111.3 |
| C4-C5-N6 | 126.5 |
| C5-N6-C7 | 121.8 |
| N6-C7-O8 | 122.8 |
| N6-C7-C9 | 113.6 |
| O8-C7-C9 | 123.6 |
| C7-C9-C10 | 108.3 |
| C9-C10-C11 | 120.0 |
| C9-C10-C16 | 120.9 |
| C11-C10-C16 | 118.9 |
| C10-C11-C12 | 120.9 |